Enthalpies of homolysis, calculated (gas phase, 298.15 K, ±0.5 kcal/mol)

C=C(CN)COC=CN(C)C:

bond	radicals formed	enthalpy of homolysis (kcal/mol)
C-C	C=[C]COC=CN(C)C + [CH2]N	93.7
C-N	[CH2]C(=C)COC=CN(C)C + [NH2]	72.7
C-C	C=[C]CN + [CH2]OC=CN(C)C	95.5
C-O	[CH2]C(=C)CN + CN(C)C=C[O]	34.9
C-O	C=C(CN)C[O] + [CH]=CN(C)C	95.6
C-N	[CH]=COCC(=C)CN + C[N]C	91.4
C-N	C=C(CN)COC=C[N]C + [CH3]	61.5
C-H	[CH]=C(CN)COC=CN(C)C + [H]	111.8
C-H	C=C([CH]N)COC=CN(C)C + [H]	78.9
N-H	C=C(C[NH])COC=CN(C)C + [H]	99.8
C-H	C=C([CH]OC=CN(C)C)CN + [H]	82.9
C-H	C=C(CN)CO[C]=CN(C)C + [H]	108.0
C-H	C=C(CN)COC=[C]N(C)C + [H]	103.8
C-H	[CH2]N(C)C=COCC(=C)CN + [H]	91.3

C=C(CN)COC=CS(C)=O:

bond	radicals formed	enthalpy of homolysis (kcal/mol)
C-C	C=[C]COC=CS(C)=O + [CH2]N	93.4
C-N	[CH2]C(=C)COC=CS(C)=O + [NH2]	72.9
C-C	C=[C]CN + [CH2]OC=CS(C)=O	97.8
C-O	[CH2]C(=C)CN + CS(=O)C=C[O]	53.0
C-O	C=C(CN)C[O] + [CH]=CS(C)=O	100.3
C-S	[CH]=COCC(=C)CN + C[S]=O	66.4
C-S	C=C(CN)COC=C[S]=O + [CH3]	50.6
C-H	[CH]=C(CN)COC=CS(C)=O + [H]	112.4
C-H	C=C([CH]N)COC=CS(C)=O + [H]	79.2
N-H	C=C(C[NH])COC=CS(C)=O + [H]	100.0
C-H	C=C([CH]OC=CS(C)=O)CN + [H]	85.2
C-H	C=C(CN)CO[C]=CS(C)=O + [H]	106.3
C-H	C=C(CN)COC=[C]S(C)=O + [H]	110.8
C-H	[CH2]S(=O)C=COCC(=C)CN + [H]	103.2

C=C(CN)COC=C[N+](=O)[O-]:

bond	radicals formed	enthalpy of homolysis (kcal/mol)
C-C	C=[C]COC=C[N+](=O)[O-] + [CH2]N	94.2
C-N	[CH2]C(=C)COC=C[N+](=O)[O-] + [NH2]	73.3
C-C	C=[C]CN + [CH2]OC=C[N+](=O)[O-]	99.1
C-O	[CH2]C(=C)CN + [O]C=C[N+](=O)[O-]	57.9
C-O	C=C(CN)C[O] + [CH]=C[N+](=O)[O-]	104.4
C-H	[CH]=C(CN)COC=C[N+](=O)[O-] + [H]	112.4
C-H	C=C([CH]N)COC=C[N+](=O)[O-] + [H]	78.9
N-H	C=C(C[NH])COC=C[N+](=O)[O-] + [H]	100.4
C-H	C=C([CH]OC=C[N+](=O)[O-])CN + [H]	86.1
C-H	C=C(CN)CO[C]=C[N+](=O)[O-] + [H]	110.5
C-H	C=C(CN)COC=[C][N+](=O)[O-] + [H]	117.4
C-N	[CH]=COCC(=C)CN + O=[N+][O-]	74.0

C=C(CO)COC=Cc1cccs1:

bond	radicals formed	enthalpy of homolysis (kcal/mol)
C-C	C=[C]COC=Cc1cccs1 + [CH2]O	100.3
C-O	[CH2]C(=C)COC=Cc1cccs1 + [OH]	83.2
C-C	C=[C]CO + [CH2]OC=Cc1cccs1	100.3
C-O	[CH2]C(=C)CO + [O]C=Cc1cccs1	42.0
C-O	C=C(C[O])CO + [CH]=Cc1cccs1	103.0
C-C	[CH]=COCC(=C)CO + [c]1cccs1	125.2
C-H	[CH]=C(CO)COC=Cc1cccs1 + [H]	112.1
C-H	C=C([CH]O)COC=Cc1cccs1 + [H]	84.2
O-H	C=C(C[O])COC=Cc1cccs1 + [H]	106.4
C-H	C=C([CH]OC=Cc1cccs1)CO + [H]	86.5
C-H	C=C(CO)CO[C]=Cc1cccs1 + [H]	109.6
C-H	C=C(CO)COC=[C]c1cccs1 + [H]	104.5
C-H	C=C(CO)COC=Cc1[c]ccs1 + [H]	115.6
C-H	C=C(CO)COC=Cc1c[c]cs1 + [H]	115.5
C-H	C=C(CO)COC=Cc1cc[c]s1 + [H]	117.7